Distorted molecules: calculated positions (bohr), relaxed positions (bohr), forces (hartree/bohr, ±0.00018) and work on the way back, half of force times distance (hartree); atoms in the order of the SMILES, hydrogens last

## CC(C)(C)[C@@H]1C[C@H]1CC(=O)O

27
positions, relaxed positions, forces, work
C 3.702 -1.154 1.694 3.725 -1.164 1.691 0.0098 -0.0134 -0.0246 0.0002
C 0.931 -1.676 1.888 0.884 -1.619 1.902 -0.0384 0.0307 0.0115 0.0019
C 0.410 -4.386 2.633 0.421 -4.364 2.670 0.0238 0.0167 0.0278 0.0008
C -0.192 0.137 3.933 -0.198 0.149 3.914 -0.0032 -0.0107 0.0043 -0.0001
C -0.554 -1.040 -0.512 -0.511 -1.126 -0.557 0.0250 -0.0305 0.0020 0.0018
C 0.375 -2.001 -3.040 0.469 -1.910 -3.108 0.0340 0.0036 -0.0130 0.0022
C 0.292 0.791 -2.382 0.265 0.845 -2.434 -0.0283 0.0189 -0.0310 0.0017
C -1.747 2.407 -3.709 -1.718 2.447 -3.674 0.0418 0.0090 0.0017 0.0008
C -2.354 4.665 -2.184 -2.353 4.760 -2.147 0.0046 0.0556 0.0390 0.0034
O -1.221 5.454 -0.294 -1.269 5.475 -0.282 -0.0241 -0.0228 -0.0391 0.0001
O -4.321 6.078 -3.197 -4.333 6.025 -3.146 0.0216 -0.0582 -0.0246 0.0008
H 4.516 -2.377 0.163 4.586 -2.337 0.230 -0.0008 0.0128 0.0144 0.0007
H 4.122 0.825 1.321 4.153 0.808 1.291 -0.0005 -0.0012 -0.0013 0.0000
H 4.553 -1.660 3.463 4.626 -1.647 3.481 0.0085 -0.0033 0.0084 0.0004
H -1.540 -4.747 2.836 -1.598 -4.743 2.844 -0.0246 -0.0036 -0.0005 0.0007
H 1.287 -4.734 4.515 1.307 -4.774 4.485 -0.0034 -0.0018 -0.0134 0.0002
H 1.200 -5.596 1.259 1.194 -5.659 1.263 0.0089 -0.0192 -0.0139 0.0006
H -2.256 -0.160 4.150 -2.215 -0.198 4.177 0.0110 -0.0024 0.0004 0.0003
H 0.737 -0.200 5.782 0.741 -0.147 5.726 -0.0058 0.0037 -0.0091 0.0003
H 0.017 2.108 3.375 0.042 2.118 3.355 0.0046 -0.0002 0.0003 0.0001
H -2.529 -1.293 -0.414 -2.543 -1.326 -0.348 -0.0214 0.0011 0.0104 0.0005
H 2.370 -2.721 -3.242 2.343 -2.713 -3.228 -0.0283 0.0030 0.0056 0.0004
H -0.947 -2.705 -4.465 -0.870 -2.671 -4.451 0.0046 0.0031 0.0083 0.0003
H 1.989 1.819 -2.039 2.026 1.809 -2.062 0.0110 0.0002 0.0003 0.0002
H -3.429 1.386 -3.979 -3.458 1.381 -3.973 -0.0218 -0.0157 -0.0078 0.0003
H -1.103 3.189 -5.573 -1.119 3.098 -5.540 -0.0051 -0.0116 0.0132 0.0008
H -4.620 7.432 -2.144 -4.593 7.485 -2.083 -0.0036 0.0362 0.0308 0.0019

Sum of the work: 0.0212 hartree. Energy above the relaxed shape: 0.0212 hartree

## COC(=O)/C=C\C=C/CC#N

20
positions, relaxed positions, forces, work
C -7.122 -3.040 -2.049 -7.374 -3.052 -1.905 -0.0725 -0.0229 0.0162 0.0104
O -5.946 -1.119 -0.594 -6.050 -1.014 -0.719 -0.0246 0.0152 -0.0343 0.0042
C -3.466 -1.027 -0.973 -3.519 -1.179 -0.871 -0.0064 -0.1075 0.0104 0.0089
O -2.437 -2.958 -1.808 -2.446 -2.897 -1.925 0.0056 0.0379 -0.0121 0.0018
C -2.479 0.860 0.530 -2.352 1.005 0.417 0.1534 0.0077 -0.0236 0.0116
C 0.152 1.362 0.697 0.146 1.426 0.637 -0.0453 -0.0191 -0.0159 0.0000
C 2.268 -0.054 -0.357 2.162 -0.170 -0.315 -0.0255 -0.0342 -0.0027 0.0033
C 4.770 0.291 0.067 4.639 0.343 -0.106 -0.0320 -0.0012 -0.0430 0.0058
C 5.802 2.775 1.035 5.799 2.646 1.087 -0.0242 -0.0599 0.0785 0.0059
C 7.432 1.736 3.232 7.464 1.955 3.189 -0.1295 0.0798 -0.1807 0.0106
N 8.753 1.479 4.778 8.775 1.374 4.838 0.1282 -0.0385 0.1565 0.0081
H -9.267 -2.616 -1.866 -9.363 -2.640 -1.644 0.0351 -0.0039 -0.0003 -0.0017
H -6.862 -3.136 -4.143 -6.901 -3.146 -3.900 0.0166 0.0037 0.0233 0.0025
H -6.903 -4.882 -0.997 -6.879 -4.834 -1.013 0.0054 0.0163 -0.0226 0.0006
H -3.648 2.122 1.225 -3.671 2.335 1.226 -0.0558 0.0580 0.0381 0.0068
H 0.581 3.002 1.710 0.677 3.124 1.646 0.0062 0.0227 0.0185 0.0011
H 1.594 -1.771 -1.399 1.599 -1.890 -1.255 0.0129 0.0159 0.0121 0.0000
H 5.939 -1.188 -0.914 5.975 -1.009 -0.864 -0.0009 0.0242 0.0185 0.0026
H 4.251 3.987 1.963 4.387 3.964 1.787 0.0282 -0.0172 -0.0213 0.0040
H 6.777 3.609 -0.450 6.937 3.655 -0.306 0.0251 0.0231 -0.0154 0.0014

Sum of the work: 0.0881 hartree. Energy above the relaxed shape: 0.0886 hartree

## F[C@@H](Cl)CC1CCC1

18
positions, relaxed positions, forces, work
F 5.822 0.337 -2.815 5.912 0.598 -2.877 0.0126 0.0279 -0.0039 0.0043
C 4.284 0.748 -0.721 4.278 0.569 -0.877 -0.0298 -0.0550 -0.0406 0.0082
Cl 5.333 3.115 1.328 5.249 2.949 1.292 -0.0043 -0.0084 -0.0099 0.0011
C 1.521 0.884 -1.823 1.620 1.003 -1.791 0.0358 0.0926 0.0011 0.0073
C -0.370 0.824 0.281 -0.334 0.737 0.278 0.0046 0.0084 0.0077 -0.0003
C -0.660 -1.746 1.597 -0.703 -1.872 1.547 -0.0576 -0.0193 -0.2126 0.0078
C -3.398 -1.497 1.321 -3.569 -1.323 1.619 -0.0668 0.0612 0.1353 0.0312
C -3.178 0.621 -0.397 -3.149 0.652 -0.489 -0.0205 0.0511 -0.0796 0.0042
H 4.379 -1.196 -0.091 4.509 -1.223 0.103 0.0038 0.0047 0.0375 0.0038
H 1.325 -0.558 -3.297 1.269 -0.408 -3.260 -0.0002 0.0046 0.0071 0.0005
H 1.562 3.009 -2.700 1.528 2.865 -2.671 -0.0095 -0.0517 0.0093 0.0040
H -0.061 2.400 1.664 -0.046 2.178 1.720 0.0003 -0.0154 -0.0117 0.0014
H 0.035 -1.998 3.138 0.264 -2.233 3.325 0.0845 -0.0356 0.1828 0.0310
H -0.299 -3.370 0.175 -0.275 -3.392 0.220 0.0161 0.0237 0.0226 0.0004
H -4.246 -0.495 3.518 -4.108 -0.423 3.388 0.0242 -0.0251 -0.0560 0.0044
H -4.823 -2.823 1.169 -4.855 -2.878 1.236 -0.0166 -0.0387 -0.0135 0.0009
H -4.380 2.570 -0.217 -4.224 2.403 -0.415 0.0245 -0.0550 -0.0081 0.0073
H -3.304 -0.299 -2.441 -3.367 -0.201 -2.352 -0.0014 0.0301 0.0326 0.0030

Sum of the work: 0.1203 hartree. Energy above the relaxed shape: 0.1247 hartree

## CC(=O)O/C=C/C=N\OC(F)(F)F

19
positions, relaxed positions, forces, work
C -1.659 -2.002 7.621 -1.659 -2.002 7.621 -0.0203 -0.0040 -0.0676 0.0000
C 0.171 -0.596 5.998 0.171 -0.596 5.998 -0.0014 -0.0007 -0.0017 0.0000
O 1.985 0.567 6.681 1.985 0.567 6.681 0.0001 -0.0001 0.0005 0.0000
O -0.524 -0.803 3.501 -0.524 -0.803 3.501 0.0003 0.0002 -0.0002 0.0000
C 0.963 0.404 1.776 0.963 0.404 1.776 -0.0001 0.0001 -0.0007 0.0000
C 0.381 0.299 -0.679 0.381 0.299 -0.679 0.0001 -0.0002 0.0007 0.0000
C 1.980 1.596 -2.473 1.980 1.596 -2.473 -0.0001 0.0002 -0.0009 0.0000
N 1.727 1.726 -4.878 1.727 1.726 -4.878 0.0003 0.0000 0.0008 0.0000
O -0.456 0.347 -5.632 -0.456 0.347 -5.632 -0.0001 0.0000 -0.0003 0.0000
C -0.695 0.528 -8.184 -0.695 0.528 -8.184 0.0001 -0.0003 0.0002 0.0000
F -0.992 2.892 -8.955 -0.992 2.892 -8.955 0.0000 -0.0002 0.0000 0.0000
F -2.738 -0.780 -8.787 -2.738 -0.780 -8.787 -0.0001 0.0001 -0.0001 0.0000
F 1.269 -0.438 -9.403 1.269 -0.438 -9.403 -0.0001 0.0002 0.0001 0.0000
H -1.119 -1.876 9.422 -1.072 -1.866 9.578 0.0213 0.0049 0.0715 0.0061
H -1.741 -3.968 7.031 -1.741 -3.968 7.031 -0.0002 0.0000 -0.0012 0.0000
H -3.538 -1.200 7.384 -3.538 -1.200 7.384 0.0002 -0.0003 -0.0012 0.0000
H 2.568 1.404 2.547 2.568 1.404 2.547 0.0001 0.0001 0.0000 0.0000
H -1.251 -0.733 -1.331 -1.251 -0.733 -1.331 0.0000 0.0001 0.0000 0.0000
H 3.619 2.618 -1.795 3.619 2.618 -1.795 0.0000 0.0000 0.0000 0.0000

Sum of the work: 0.0061 hartree. Energy above the relaxed shape: 0.0056 hartree